# Conformers of CC(=O)ONc1ncc(C)o1, calculated (isolated molecules, atoms numbered as in the SMILES, hydrogens last, ±0.1 kcal/mol)

conformer	shape	ΔE (kcal/mol)
1	C1-C2-O4-N5 172°; C2-O4-N5-C6 -78°; O4-N5-C6-N7 -15°	0.00
2	C1-C2-O4-N5 -175°; C2-O4-N5-C6 -120°; O4-N5-C6-N7 127°; hydrogen bond N5-H···O3 1.99 Å	0.07
3	C1-C2-O4-N5 -177°; C2-O4-N5-C6 -121°; O4-N5-C6-N7 128°; hydrogen bond N5-H···O3 1.99 Å	0.07
4	C1-C2-O4-N5 180°; C2-O4-N5-C6 117°; O4-N5-C6-N7 -128°; hydrogen bond N5-H···O3 1.99 Å	0.12